Reaction thermochemistry, calculated (isolated molecules, 298.15 K, ±0.03 eV)

{"reaction": "C=CN1CC(OC(C)=O)CC1=O + O (water) → CC(=O)OC1CC(=O)N(CCO)C1", "heat_of_reaction_ev": -0.244, "gibbs_energy_of_reaction_ev": 0.255, "log10_k": -4.3}
{"reaction": "C=CN1CC(OC(C)=O)CC1=O + Cl (hydrogen chloride) → CC(=O)OC1CC(=O)N(C(C)Cl)C1", "heat_of_reaction_ev": -0.605, "gibbs_energy_of_reaction_ev": -0.145, "log10_k": 2.4}
{"reaction": "C=CN1CC(OC(C)=O)CC1=O + Br (hydrogen bromide) → CC(=O)OC1CC(=O)N(CCBr)C1", "heat_of_reaction_ev": -0.551, "gibbs_energy_of_reaction_ev": -0.082, "log10_k": 1.4}
{"reaction": "C=CN1CC(OC(C)=O)CC1=O + ClCl (chlorine) → C=CN1CC(OC(=O)CCl)CC1=O + Cl (hydrogen chloride)", "heat_of_reaction_ev": -0.962, "gibbs_energy_of_reaction_ev": -0.916, "log10_k": 15.5}
{"reaction": "Brc1ccn[nH]1 + ClCl (chlorine) → Clc1cc(Br)[nH]n1 + Cl (hydrogen chloride)", "heat_of_reaction_ev": -1.178, "gibbs_energy_of_reaction_ev": -1.160, "log10_k": 19.6}
{"reaction": "Brc1ccn[nH]1 + ClCl (chlorine) → Clc1cn[nH]c1Br + Cl (hydrogen chloride)", "heat_of_reaction_ev": -1.090, "gibbs_energy_of_reaction_ev": -1.073, "log10_k": 18.1}
{"reaction": "Brc1ccn[nH]1 + O[N+](=O)[O-] (nitric acid) → O=[N+]([O-])c1cc(Br)[nH]n1 + O (water)", "heat_of_reaction_ev": -1.095, "gibbs_energy_of_reaction_ev": -1.044, "log10_k": 17.6}
{"reaction": "Brc1ccn[nH]1 + O[N+](=O)[O-] (nitric acid) → O=[N+]([O-])c1cn[nH]c1Br + O (water)", "heat_of_reaction_ev": -1.076, "gibbs_energy_of_reaction_ev": -1.019, "log10_k": 17.2}
{"reaction": "CC(C)(C)C1CN(Cl)CCO1 + ClCl (chlorine) → CC(C)(C)C1(Cl)CN(Cl)CCO1 + Cl (hydrogen chloride)", "heat_of_reaction_ev": -1.220, "gibbs_energy_of_reaction_ev": -1.171, "log10_k": 19.8}
{"reaction": "CC(C)(C)C1CN(Cl)CCO1 + ClCl (chlorine) → CC(C)(C)C1OCCN(Cl)C1Cl + Cl (hydrogen chloride)", "heat_of_reaction_ev": -1.245, "gibbs_energy_of_reaction_ev": -1.202, "log10_k": 20.3}
{"reaction": "CC(C)(C)C1CN(Cl)CCO1 + C (methane) → CC(C)C (isobutane) + CC1CN(Cl)CCO1", "heat_of_reaction_ev": 0.152, "gibbs_energy_of_reaction_ev": 0.062, "log10_k": -1.1}
{"reaction": "CC(C)(C)C1CN(Cl)CCO1 + C (methane) → CC (ethane) + CC(C)C1CN(Cl)CCO1", "heat_of_reaction_ev": 0.192, "gibbs_energy_of_reaction_ev": 0.127, "log10_k": -2.2}